## Calculated vibrations (isolated molecules, harmonic)

### CC(C)(C)c1ccc2cc(O)oc2c1, C12H14O2

Vibrational wavenumbers, cm⁻¹: 44, 86, 153, 165, 221, 227, 260, 268, 272, 313, 323, 336, 352, 368, 422, 452, 460, 491, 531, 571, 655, 668, 692, 718, 751, 773, 835, 842, 862, 882, 943, 945, 956, 960, 968, 993, 1048, 1054, 1101, 1144, 1161, 1211, 1219, 1242, 1246, 1266, 1316, 1320, 1370, 1399, 1400, 1411, 1429, 1468, 1487, 1490, 1495, 1509, 1513, 1522, 1534, 1627, 1671, 1709, 3028, 3028, 3033, 3103, 3104, 3108, 3110, 3116, 3118, 3181, 3199, 3222, 3280, 3831
Zero-point energy: 613.6 kJ/mol
Entropy at 298.15 K (vibrations below 60 cm^-1 counted as 60): 458.2 J/(mol K)
Rotational constants (GHz): 1.822, 0.372, 0.331

### Cc1cc(NO)cc(C#N)c1B(O)OC(=O)c1snnc1C(F)F, C12H9BF2N4O4S

Vibrational wavenumbers, cm⁻¹: 12, 24, 38, 44, 58, 73, 78, 92, 122, 133, 138, 147, 155, 164, 190, 203, 215, 232, 258, 279, 291, 345, 359, 380, 385, 392, 414, 456, 480, 507, 540, 540, 552, 571, 583, 618, 632, 642, 676, 682, 697, 754, 768, 796, 800, 808, 846, 861, 882, 902, 944, 957, 1013, 1019, 1054, 1063, 1069, 1100, 1120, 1134, 1178, 1194, 1248, 1258, 1290, 1303, 1319, 1346, 1383, 1399, 1403, 1407, 1414, 1425, 1437, 1490, 1496, 1504, 1521, 1558, 1614, 1649, 1747, 2273, 3053, 3126, 3138, 3157, 3191, 3218, 3530, 3684, 3822
Zero-point energy: 574.6 kJ/mol
Entropy at 298.15 K (vibrations below 60 cm^-1 counted as 60): 662.9 J/(mol K)
Rotational constants (GHz): 0.440, 0.122, 0.107

### O=[N+]([O-])c1ccc(C2=NNCC2)cc1, C9H9N3O2

Vibrational wavenumbers, cm⁻¹: 44, 59, 65, 117, 156, 232, 254, 266, 350, 418, 435, 486, 496, 535, 544, 636, 645, 702, 715, 765, 770, 850, 864, 870, 878, 916, 971, 985, 1006, 1028, 1034, 1049, 1080, 1099, 1123, 1134, 1192, 1199, 1235, 1302, 1319, 1344, 1356, 1382, 1386, 1439, 1448, 1486, 1519, 1540, 1579, 1618, 1647, 1654, 3013, 3039, 3120, 3130, 3200, 3214, 3236, 3236, 3582
Zero-point energy: 466.5 kJ/mol
Entropy at 298.15 K (vibrations below 60 cm^-1 counted as 60): 446.1 J/(mol K)
Rotational constants (GHz): 2.666, 0.302, 0.273